Electron affinities of radicals (computed, isolated molecules, 298.15 K, ±0.02 eV):

radical: anion; electron affinity (eV)
COc1cnc([NH])cn1: COc1cnc([NH-])cn1; 1.905
COc1cnc([O])cn1: COc1cnc([O-])cn1; 2.558